Geometry (calculated, isolated molecules, Å, at the energy minimum)

C=C[C@H](COC)N/C=C\NC(C)=O, C9H16N2O2

Rotational constants (GHz): 1.331, 0.464, 0.376

29
C9H16N2O2
C 0.2941 -0.6143 -4.1295
C 0.0861 -0.7406 -2.8204
C 0.1358 0.4105 -1.8621
C 1.1920 0.1899 -0.7916
O 0.9354 -1.0177 -0.1030
C 1.9161 -1.2522 0.8839
N -1.1937 0.5629 -1.2513
C -1.3809 1.7517 -0.4854
C -1.3171 1.7099 0.8497
N -1.0636 0.5300 1.5321
C -1.0108 0.4604 2.8966
C -0.7012 -0.9083 3.4503
O -1.1886 1.4277 3.6128
H 0.5196 0.3478 -4.5720
H 0.2497 -1.4667 -4.7916
H -0.1420 -1.7054 -2.3851
H 0.4372 1.3147 -2.4112
H 2.1759 0.1449 -1.2720
H 1.1918 1.0296 -0.0866
H 1.9267 -0.4463 1.6247
H 1.6684 -2.1894 1.3743
H 2.9113 -1.3313 0.4375
H -1.8855 0.5094 -1.9867
H -1.5726 2.6952 -0.9843
H -1.4501 2.5797 1.4734
H -0.8722 -0.2863 0.9685
H -0.6988 -1.6822 2.6860
H -1.4382 -1.1484 4.2121
H 0.2751 -0.8753 3.9311

C=C/C=C(\CC)C(=O)COC, C9H14O2

Rotational constants (GHz): 1.181, 0.866, 0.558

25
C9H14O2
C 2.8061 -1.8103 -0.9503
C 2.0797 -0.6846 -0.9039
C 0.8599 -0.5874 -0.1261
C 0.0733 0.5080 -0.0370
C 0.3554 1.8100 -0.7329
C 1.1885 2.7498 0.1379
C -1.1007 0.5019 0.8678
O -1.7201 1.5284 1.0885
C -1.5365 -0.7806 1.5808
O -1.6886 -1.9020 0.7430
C -2.7263 -1.7157 -0.1985
H 3.7143 -1.8726 -1.5308
H 2.4989 -2.6920 -0.4038
H 2.4105 0.1846 -1.4568
H 0.5754 -1.4816 0.4133
H -0.5952 2.2887 -0.9640
H 0.8650 1.6238 -1.6774
H 1.3679 3.6956 -0.3716
H 0.6677 2.9595 1.0704
H 2.1527 2.3014 0.3779
H -2.4725 -0.5395 2.0923
H -0.7866 -1.0469 2.3262
H -2.8175 -2.6413 -0.7583
H -3.6730 -1.4976 0.3032
H -2.4982 -0.8996 -0.8900

C=C[C@H](SC)N(C(=O)c1nnon1)[C@H](N)[N+](=O)[O-], C7H10N6O4S

Rotational constants (GHz): 0.478, 0.333, 0.277

28
C7H10N6O4S
C 2.3329 2.2665 0.3271
C 1.9001 1.2402 -0.4001
C 1.0938 0.1226 0.1922
S 2.0235 -1.4251 0.0496
C 1.0464 -2.4427 1.1708
N -0.2331 0.0321 -0.4423
C -1.4212 0.3304 0.1424
O -2.4749 0.3136 -0.4663
C -1.4694 0.6734 1.5982
N -2.5137 0.2253 2.3896
N -2.3749 0.7422 3.5178
O -1.2322 1.5590 3.4858
N -0.6907 1.4807 2.2526
C -0.2855 -0.2695 -1.8463
N -0.6910 0.8126 -2.6516
N -1.1765 -1.5467 -2.0447
O -1.7285 -1.6397 -3.1232
O -1.1885 -2.3805 -1.1600
H 2.1094 2.3402 1.3828
H 2.9152 3.0587 -0.1192
H 2.1153 1.1848 -1.4605
H 0.9383 0.3173 1.2471
H 1.4768 -3.4405 1.1385
H 0.0147 -2.4921 0.8341
H 1.1155 -2.0583 2.1862
H 0.6923 -0.6411 -2.1453
H -0.6527 0.5569 -3.6279
H -1.6411 1.0799 -2.4274